Relaxed molecules: computed positions (Å); atoms in the order of the SMILES, hydrogens last

atom,x (Å),y (Å),z (Å)
C1,0.120,-0.036,-2.082
C2,0.373,0.746,-0.798
C3,1.551,1.697,-0.983
C4,0.630,-0.180,0.382
O5,0.739,0.638,1.551
C6,-0.429,-1.260,0.618
O7,-0.054,-2.003,1.772
C8,-1.838,-0.716,0.805
O9,-1.966,-0.048,2.051
H10,-0.793,-0.629,-2.041
H11,0.952,-0.712,-2.291
H12,0.033,0.648,-2.925
H13,-0.513,1.343,-0.564
H14,1.354,2.396,-1.795
H15,2.454,1.136,-1.235
H16,1.745,2.263,-0.076
H17,1.583,-0.697,0.218
H18,1.031,0.053,2.257
H19,-0.425,-1.949,-0.228
H20,-0.627,-1.696,2.483
H21,-2.543,-1.545,0.832
H22,-2.111,-0.063,-0.028
H23,-1.265,0.614,2.079

Bonds of each atom but hydrogen, with their lengths:
C1: C2 1.525, H10 1.089, H11 1.092, H12 1.089
C2: C1 1.525, C3 1.525, C4 1.522, H13 1.094
C3: C2 1.525, H14 1.089, H15 1.093, H16 1.087
C4: C2 1.522, O5 1.431, C6 1.531, H17 1.097
O5: C4 1.431, H18 0.962
C6: C4 1.531, O7 1.423, C8 1.522, H19 1.091
O7: C6 1.423, H20 0.963
C8: C6 1.522, O9 1.420, H21 1.089, H22 1.093
O9: C8 1.420, H23 0.965

SMILES: CC(C)[C@@H](O)[C@@H](O)CO

atom,x (Å),y (Å),z (Å)
C1,1.449,-0.170,-2.061
O2,1.330,0.687,-0.941
C3,0.700,0.105,0.195
O4,1.441,-1.002,0.671
C5,0.674,1.243,1.220
C6,1.991,1.958,1.362
F7,1.888,2.919,2.317
F8,2.960,1.085,1.797
Si9,-1.081,-0.572,-0.102
C10,-2.018,0.680,-1.122
C11,-1.024,-2.240,-0.932
C12,-1.874,-0.760,1.578
H13,1.836,-1.146,-1.769
H14,0.488,-0.299,-2.566
H15,2.144,0.306,-2.746
H16,2.266,-0.675,1.045
H17,0.389,0.855,2.196
H18,-0.060,1.992,0.918
H19,2.354,2.414,0.447
H20,-3.040,0.341,-1.298
H21,-1.548,0.844,-2.092
H22,-2.075,1.644,-0.615
H23,-0.796,-2.175,-1.995
H24,-0.268,-2.868,-0.460
H25,-1.989,-2.738,-0.828
H26,-1.268,-1.402,2.220
H27,-2.859,-1.221,1.478
H28,-2.008,0.198,2.083

Bonds of each atom but hydrogen, with their lengths:
C1: O2 1.415, H13 1.090, H14 1.093, H15 1.086
O2: C1 1.415, C3 1.423
C3: O2 1.423, O4 1.415, C5 1.532, Si9 1.928
O4: C3 1.415, H16 0.963
C5: C3 1.532, C6 1.505, H17 1.088, H18 1.091
C6: C5 1.505, F7 1.359, F8 1.375, H19 1.085
F7: C6 1.359
F8: C6 1.375
Si9: C3 1.928, C10 1.867, C11 1.864, C12 1.867
C10: Si9 1.867, H20 1.091, H21 1.090, H22 1.091
C11: Si9 1.864, H23 1.089, H24 1.090, H25 1.091
C12: Si9 1.867, H26 1.092, H27 1.092, H28 1.091

SMILES: CO[C@@](O)(CC(F)F)[Si](C)(C)C

atom,x (Å),y (Å),z (Å)
C1,3.395,-1.277,0.311
C2,2.535,-0.989,1.110
C3,1.578,-0.679,2.114
C4,0.324,-0.220,1.940
C5,-0.402,0.094,0.710
C6,-1.756,0.437,0.826
C7,-2.521,0.752,-0.289
C8,-1.948,0.740,-1.552
C9,-0.598,0.406,-1.679
C10,0.011,0.400,-2.979
N11,0.499,0.400,-4.029
C12,0.173,0.084,-0.564
H13,4.138,-1.524,-0.406
H14,1.911,-0.845,3.131
H15,-0.249,-0.063,2.847
H16,-2.210,0.453,1.808
H17,-3.564,1.011,-0.174
H18,-2.526,0.986,-2.430
H19,1.213,-0.164,-0.696

Bonds of each atom but hydrogen, with their lengths:
C1: C2 1.209, H13 1.062
C2: C1 1.209, C3 1.421
C3: C2 1.421, C4 1.347, H14 1.083
C4: C3 1.347, C5 1.462, H15 1.084
C5: C4 1.462, C6 1.402, C12 1.398
C6: C5 1.402, C7 1.388, H16 1.082
C7: C6 1.388, C8 1.387, H17 1.081
C8: C7 1.387, C9 1.396, H18 1.080
C9: C8 1.396, C10 1.436, C12 1.393
C10: C9 1.436, N11 1.158
N11: C10 1.158
C12: C5 1.398, C9 1.393, H19 1.077

Double bond: C3=C4
Triple bonds: C1#C2, C10#N11
Aromatic bonds: C5:C6, C5:C12, C6:C7, C7:C8, C8:C9, C9:C12

SMILES: C#C/C=C\c1cccc(C#N)c1

atom,x (Å),y (Å),z (Å)
C1,-0.996,2.247,-2.173
C2,-0.610,0.786,-2.005
C3,-0.459,0.383,-0.551
O4,-1.730,0.508,0.067
C5,0.083,-1.041,-0.430
C6,-0.045,-1.630,0.983
C7,0.542,-0.700,2.017
C8,1.980,-0.908,2.406
O9,-0.120,0.205,2.487
H10,-1.930,2.454,-1.656
H11,-1.118,2.503,-3.224
H12,-0.229,2.901,-1.756
H13,-1.371,0.141,-2.450
H14,0.330,0.579,-2.523
H15,0.243,1.074,-0.067
H16,-1.577,0.533,1.019
H17,1.128,-1.046,-0.750
H18,-0.467,-1.689,-1.113
H19,-1.100,-1.764,1.216
H20,0.450,-2.601,1.021
H21,2.314,-0.112,3.062
H22,2.602,-0.948,1.511
H23,2.082,-1.873,2.907

Bonds of each atom but hydrogen, with their lengths:
C1: C2 1.520, H10 1.087, H11 1.089, H12 1.091
C2: C1 1.520, C3 1.516, H13 1.092, H14 1.093
C3: C2 1.516, O4 1.419, C5 1.528, H15 1.098
O4: C3 1.419, H16 0.965
C5: C3 1.528, C6 1.536, H17 1.093, H18 1.090
C6: C5 1.536, C7 1.510, H19 1.089, H20 1.091
C7: C6 1.510, C8 1.504, O9 1.216
C8: C7 1.504, H21 1.084, H22 1.091, H23 1.092
O9: C7 1.216

Double bond: C7=O9

SMILES: CC[C@@H](O)CCC(C)=O

atom,x (Å),y (Å),z (Å)
Cl1,-4.016,-1.638,-1.997
C2,-2.915,-0.578,-1.408
C3,-2.108,0.206,-0.979
C4,-1.110,1.140,-0.456
C5,0.108,0.421,0.077
C6,1.192,0.138,-0.745
C7,2.284,-0.535,-0.212
N8,2.362,-0.937,1.059
C9,1.313,-0.664,1.838
C10,0.177,0.005,1.401
H11,-0.812,1.826,-1.249
H12,-1.560,1.738,0.338
H13,1.194,0.437,-1.784
H14,3.140,-0.761,-0.834
H15,1.387,-0.994,2.867
H16,-0.639,0.194,2.084

Bonds of each atom but hydrogen, with their lengths:
Cl1: C2 1.638
C2: Cl1 1.638, C3 1.204
C3: C2 1.204, C4 1.464
C4: C3 1.464, C5 1.511, H11 1.090, H12 1.091
C5: C4 1.511, C6 1.390, C10 1.390
C6: C5 1.390, C7 1.389, H13 1.081
C7: C6 1.389, N8 1.335, H14 1.082
N8: C7 1.335, C9 1.335
C9: N8 1.335, C10 1.389, H15 1.083
C10: C5 1.390, C9 1.389, H16 1.081

Triple bond: C2#C3
Aromatic bonds: C5:C6, C5:C10, C6:C7, C7:N8, N8:C9, C9:C10

SMILES: ClC#CCc1ccncc1

atom,x (Å),y (Å),z (Å)
F1,-2.879,0.540,3.632
C2,-2.943,1.242,2.499
F3,-4.233,1.283,2.133
F4,-2.589,2.502,2.790
C5,-2.081,0.663,1.418
C6,-1.891,1.399,0.251
C7,-1.115,0.875,-0.770
C8,-0.525,-0.383,-0.639
C9,0.316,-0.908,-1.750
N10,1.026,-2.168,-1.524
C11,1.806,-0.935,-1.677
C12,2.536,-0.465,-0.476
C13,3.459,0.663,-0.567
O14,3.950,-0.679,-0.501
C15,-0.727,-1.113,0.527
C16,-1.504,-0.591,1.557
H17,-2.342,2.377,0.149
H18,-0.964,1.445,-1.677
H19,-0.090,-0.733,-2.739
H20,1.057,-2.716,-2.374
H21,2.343,-0.786,-2.607
H22,2.067,-0.682,0.476
H23,3.652,1.265,0.310
H24,3.603,1.152,-1.522
H25,-0.271,-2.088,0.620
H26,-1.660,-1.158,2.463

Bonds of each atom but hydrogen, with their lengths:
F1: C2 1.334
C2: F1 1.334, F3 1.342, F4 1.341, C5 1.499
F3: C2 1.342
F4: C2 1.341
C5: C2 1.499, C6 1.393, C16 1.387
C6: C5 1.393, C7 1.385, H17 1.082
C7: C6 1.385, C8 1.396, H18 1.082
C8: C7 1.396, C9 1.489, C15 1.390
C9: C8 1.489, N10 1.464, C11 1.492, H19 1.083
N10: C9 1.464, C11 1.467, H20 1.012
C11: C9 1.492, N10 1.467, C12 1.482, H21 1.084
C12: C11 1.482, C13 1.460, O14 1.430, H22 1.083
C13: C12 1.460, O14 1.431, H23 1.081, H24 1.083
O14: C12 1.430, C13 1.431
C15: C8 1.390, C16 1.392, H25 1.080
C16: C5 1.387, C15 1.392, H26 1.080

Aromatic bonds: C5:C6, C5:C16, C6:C7, C7:C8, C8:C15, C15:C16

SMILES: FC(F)(F)c1ccc([C@@H]2N[C@@H]2[C@@H]2CO2)cc1

atom,x (Å),y (Å),z (Å)
N1,2.181,0.186,-5.882
C2,1.872,0.097,-4.769
C3,1.491,-0.012,-3.391
C4,0.547,0.866,-2.857
C5,0.181,0.759,-1.524
C6,0.742,-0.228,-0.708
C7,0.381,-0.373,0.710
C8,-0.832,-0.211,1.257
C9,-2.047,0.092,0.440
O10,-2.751,1.055,0.602
O11,-2.306,-0.858,-0.477
C12,-1.095,-0.285,2.715
C13,-1.122,0.988,3.522
C14,-0.016,-0.010,3.721
C15,1.707,-1.083,-1.249
C16,2.075,-0.988,-2.582
H17,0.115,1.633,-3.483
H18,-0.529,1.462,-1.111
H19,1.192,-0.641,1.376
H20,-3.104,-0.575,-0.943
H21,-1.836,-1.022,2.998
H22,-1.880,1.081,4.283
H23,-0.883,1.899,2.994
H24,0.963,0.259,3.357
H25,-0.017,-0.600,4.623
H26,2.161,-1.836,-0.621
H27,2.812,-1.659,-2.998

Bonds of each atom but hydrogen, with their lengths:
N1: C2 1.159
C2: N1 1.159, C3 1.434
C3: C2 1.434, C4 1.395, C16 1.396
C4: C3 1.395, C5 1.386, H17 1.080
C5: C4 1.386, C6 1.398, H18 1.081
C6: C5 1.398, C7 1.470, C15 1.398
C7: C6 1.470, C8 1.340, H19 1.083
C8: C7 1.340, C9 1.495, C12 1.483
C9: C8 1.495, O10 1.204, O11 1.346
O10: C9 1.204
O11: C9 1.346, H20 0.966
C12: C8 1.483, C13 1.507, C14 1.501, H21 1.083
C13: C12 1.507, C14 1.503, H22 1.078, H23 1.080
C14: C12 1.501, C13 1.503, H24 1.079, H25 1.078
C15: C6 1.398, C16 1.386, H26 1.081
C16: C3 1.396, C15 1.386, H27 1.080

Double bonds: C7=C8, C9=O10
Triple bond: N1#C2
Aromatic bonds: C3:C4, C3:C16, C4:C5, C5:C6, C6:C15, C15:C16

SMILES: N#Cc1ccc(/C=C(\C(=O)O)C2CC2)cc1

atom,x (Å),y (Å),z (Å)
C1,-1.290,-1.877,2.266
C2,-0.709,-1.026,1.417
C3,0.075,0.122,1.829
C4,0.702,1.042,1.074
N5,0.749,1.114,-0.306
C6,1.433,2.120,-0.950
C7,1.411,2.038,-2.454
O8,2.021,2.994,-0.348
O9,-0.782,-1.131,0.023
C10,-1.462,-2.137,-0.565
F11,-1.343,-1.963,-1.872
F12,-2.755,-2.131,-0.260
F13,-0.976,-3.334,-0.258
H14,-1.165,-1.695,3.321
H15,-1.872,-2.729,1.959
H16,0.159,0.241,2.899
H17,1.249,1.842,1.547
H18,0.272,0.416,-0.846
H19,1.204,3.027,-2.852
H20,2.401,1.740,-2.796
H21,0.678,1.328,-2.830

Bonds of each atom but hydrogen, with their lengths:
C1: C2 1.335, H14 1.078, H15 1.077
C2: C1 1.335, C3 1.450, O9 1.400
C3: C2 1.450, C4 1.345, H16 1.080
C4: C3 1.345, N5 1.383, H17 1.078
N5: C4 1.383, C6 1.376, H18 1.003
C6: N5 1.376, C7 1.506, O8 1.213
C7: C6 1.506, H19 1.086, H20 1.089, H21 1.088
O8: C6 1.213
O9: C2 1.400, C10 1.349
C10: O9 1.349, F11 1.324, F12 1.328, F13 1.328
F11: C10 1.324
F12: C10 1.328
F13: C10 1.328

Double bonds: C1=C2, C3=C4, C6=O8

SMILES: C=C(/C=C\NC(C)=O)OC(F)(F)F